**Heats of reaction, computed (gas phase, 298.15 K, ±2 kJ/mol)**

reaction	type	reaction enthalpy (kJ/mol)	ΔG (kJ/mol)
CCC(C)(O)OC → CC=C(C)OC + O (water)	loss of water	64.5	13.2
CCC(C)(O)OC → C=C(CC)OC + O (water)	loss of water	62.9	14.0
CCCC(O)(Br)OC + C (methane) → CCC (propane) + COC(C)(O)Br	exchange of groups with methane	12.4	5.7
CCCC(O)(Br)OC + ClCl (chlorine) → CCCC(O)(Br)OCCl + Cl (hydrogen chloride)	chlorination of a saturated carbon	-117.2	-112.5
CCCC(O)(CN)OC + ClCl (chlorine) → COC(O)(CN)CC(C)Cl + Cl (hydrogen chloride)	chlorination of a saturated carbon	-132.2	-126.5
CCCC(O)(CN)OC → CCCC(=CN)OC + O (water)	loss of water	68.1	17.8
CCCC(O)(S)OC + ClCl (chlorine) → COC(O)(S)CC(C)Cl + Cl (hydrogen chloride)	chlorination of a saturated carbon	-124.8	-122.7
CCCC(O)(S)OC + ClCl (chlorine) → CCCC(O)(S)OCCl + Cl (hydrogen chloride)	chlorination of a saturated carbon	-126.5	-125.2
COC(=O)C(C)(O)OC + C (methane) → COC(C)(C)O + COC=O (methyl formate)	exchange of groups with methane	23.3	15.6
COC(=O)C(C)(O)OC → C=C(OC)C(=O)OC + O (water)	loss of water	68.5	21.8
COC(C)(C)O + ClCl (chlorine) → CC(C)(O)OCCl + Cl (hydrogen chloride)	chlorination of a saturated carbon	-132.5	-129.5
COC(C)(C)O → C=C(C)OC + O (water)	loss of water	62.3	14.8